# Calculated bond strengths of N=C(Cc1ccc(C(F)(F)F)cc1)c1ccco1 (gas phase, 298.15 K, from a machine-learned potential, ±3 kJ/mol)

bond: radicals formed | bond dissociation enthalpy (kJ/mol)
- C-C: N=[C]c1ccco1 + [CH2]c1ccc(C(F)(F)F)cc1 | 330
- C-C: [CH2]C(=N)c1ccco1 + FC(F)(F)c1cc[c]cc1 | 400
- C-C: N=C(Cc1cc[c]cc1)c1ccco1 + F[C](F)F | 464
- C-F: N=C(Cc1ccc([C](F)F)cc1)c1ccco1 + [F] | 499
- C-C: N=[C]Cc1ccc(C(F)(F)F)cc1 + [c]1ccco1 | 477
- N-H: [N]=C(Cc1ccc(C(F)(F)F)cc1)c1ccco1 + [H] | 392
- C-H: N=C([CH]c1ccc(C(F)(F)F)cc1)c1ccco1 + [H] | 353
- C-H: N=C(Cc1[c]cc(C(F)(F)F)cc1)c1ccco1 + [H] | 473
- C-H: N=C(Cc1c[c]c(C(F)(F)F)cc1)c1ccco1 + [H] | 477
- C-H: N=C(Cc1ccc(C(F)(F)F)cc1)c1[c]cco1 + [H] | 501
- C-H: N=C(Cc1ccc(C(F)(F)F)cc1)c1c[c]co1 + [H] | 503
- C-H: N=C(Cc1ccc(C(F)(F)F)cc1)c1cc[c]o1 + [H] | 502